## Computed electron affinities of radicals (gas phase, 298.15 K, ±2 kJ/mol)

radical	anion	electron affinity (kJ/mol)
COC(=O)c1cnc([S])nc1	COC(=O)c1cnc([S-])nc1	303
[CH2]C(=O)c1cnc(C(=O)OC)nc1	[CH2-]C(=O)c1cnc(C(=O)OC)nc1	259
COC(=O)c1ncc(C([NH])=O)cn1	COC(=O)c1ncc(C([NH-])=O)cn1	355
COC(=O)c1ncc([NH])cn1	COC(=O)c1ncc([NH-])cn1	261